# Bond lengths and angles of O=C(O)/C=N\CC(F)(F)F, computed (gas phase, atoms numbered as in the SMILES, hydrogens last)

bond	length (Å)
O1=C2	1.203
C2-O3	1.343
C2-C4	1.500
C4=N5	1.267
N5-C6	1.448
C6-C7	1.509
C7-F8	1.340
C7-F9	1.333
C7-F10	1.333

angle	value (degrees)
O1-C2-O3	123.9
O1-C2-C4	125.8
O3-C2-C4	110.4
C2-C4-N5	126.1
C4-N5-C6	121.3
N5-C6-C7	108.5
C6-C7-F8	109.7
C6-C7-F9	112.1
C6-C7-F10	112.1
F8-C7-F9	107.5
F8-C7-F10	107.5
F9-C7-F10	107.7